Calculated geometry (isolated molecules, Å, at the energy minimum)

20
C7H11NS
C -1.153 -1.254 -1.711
H -1.900 -1.501 0.363
N 0.118 -0.428 -3.691
C -0.002 0.325 1.544
C -0.267 -0.130 0.140
H -0.748 -0.181 2.163
H -1.187 2.139 1.386
H 1.519 -1.174 1.938
C 1.386 -0.097 2.024
C -1.201 -1.015 -0.303
H 0.535 2.374 1.089
H 1.106 -0.467 -3.890
H -1.808 -1.931 -2.238
H 2.160 0.387 1.427
S 0.680 0.458 -1.193
C -0.190 1.834 1.699
H -0.043 2.133 2.737
C -0.175 -0.530 -2.325
H 1.535 0.191 3.065
H -0.364 -1.134 -4.226
SMILES: CC(C)c1ccc(N)s1

19
C7H10OS
H -2.205 -0.135 -0.943
H 0.833 2.024 -3.901
C -0.209 0.023 -0.177
H -0.647 1.238 2.239
C -0.754 0.862 -2.294
H 1.034 0.706 2.235
C 0.596 -1.853 1.278
O 1.367 1.795 -3.137
C 0.568 1.173 -2.232
H 1.645 -1.566 1.195
C 0.000 0.364 2.297
C -0.305 -0.624 1.172
H -1.386 1.090 -3.139
H -0.138 -0.108 3.270
H 0.380 -2.567 0.485
H -1.344 -0.948 1.269
S 1.297 0.673 -0.753
C -1.190 0.200 -1.104
H 0.459 -2.347 2.240
SMILES: CC(C)c1ccc(O)s1

18
C7H10S
C 1.095 -0.082 -0.046
H 2.505 -1.713 -0.247
C -1.013 0.971 -1.087
S -1.523 -0.535 0.903
H 2.725 0.261 1.336
H 1.201 -0.165 2.116
C 1.645 0.400 1.295
H -3.849 0.062 0.468
H 1.040 -1.909 -1.221
H 1.568 0.499 -0.841
H 0.984 -2.169 0.522
H 1.423 1.454 1.454
C -0.378 0.181 -0.171
C 1.426 -1.558 -0.266
H -0.479 1.514 -1.853
C -2.427 0.999 -0.926
H -3.098 1.565 -1.553
C -2.844 0.226 0.118
SMILES: 2-isopropylthiophene (CC(C)c1cccs1)

27
C12H11NO2S
C 1.366 -0.569 -1.158
C -1.933 0.313 0.443
N -5.180 0.472 -1.370
H -1.572 0.355 1.462
H 3.781 -1.674 2.495
C -1.522 0.052 -1.916
H 3.549 -0.917 -1.068
H 4.771 0.061 0.975
C 2.697 0.075 0.641
H 4.692 -0.469 3.413
C 3.869 0.272 1.550
C 0.407 -0.008 -0.354
H 2.929 -0.413 3.381
C 2.665 -0.521 -0.590
C -3.745 0.350 -1.106
O -5.550 0.406 -2.534
H -3.999 0.578 1.003
C -3.293 0.433 0.202
C 3.816 -0.625 2.786
H 1.145 -1.024 -2.112
H -3.271 0.109 -3.175
O -5.923 0.634 -0.412
C -2.879 0.159 -2.172
H 3.927 1.317 1.857
H -0.836 -0.069 -2.742
S 1.118 0.582 1.105
C -1.028 0.120 -0.607
SMILES: CCc1ccc(-c2ccc([N+](=O)[O-])cc2)s1

18
C7H10S
C -1.238 -0.916 -1.071
H 2.083 0.750 2.009
H 3.691 0.609 1.298
S -0.613 0.900 0.598
H 2.165 1.729 -0.308
H -1.808 -1.622 -1.656
C 2.656 0.282 1.210
H 2.620 -0.796 1.362
H -3.822 -0.756 -0.282
H 0.802 -1.297 -1.860
H -3.666 0.986 -0.059
C 2.085 0.650 -0.158
H -3.402 -0.102 1.301
H 2.675 0.180 -0.945
C -1.812 -0.094 -0.145
C 0.173 -0.739 -1.182
C 0.665 0.215 -0.340
C -3.254 0.019 0.228
SMILES: CCc1ccc(C)s1